**Electron affinities of radicals (computed, gas phase, 298.15 K, ±1.9 kJ/mol)**

radical,anion,electron affinity (kJ/mol)
CC(C)(C)CC(=N)[O],CC(C)(C)CC(=N)[O-],277.4